Relaxed molecules: calculated positions (Å); atoms in no particular order

21
C8H11NO
H -1.931 -0.269 -2.167
C 0.910 -0.527 -0.415
C -1.434 -0.435 -0.057
H 1.342 -1.510 -0.205
H -0.605 0.523 3.619
H -1.610 1.094 2.264
H -1.642 -0.624 2.734
H 2.833 0.293 -0.976
O 0.090 0.015 1.796
H -2.391 -0.344 0.433
C -1.015 0.265 2.649
C 2.042 0.492 -0.254
C -0.239 -0.285 0.524
H -1.484 -1.885 -1.647
C -1.268 -0.823 -1.502
N 1.184 2.941 -0.616
H 0.670 -1.196 -2.493
H 0.287 0.499 -2.199
H 2.470 0.420 0.745
C 0.215 -0.507 -1.784
C 1.575 1.865 -0.451

Bonds of each atom but hydrogen, with their lengths:
C2: H4 1.094, C12 1.532, C13 1.503, C20 1.535
C3: H10 1.079, C13 1.337, C15 1.505
O9: C11 1.418, C13 1.348
C11: H5 1.084, H6 1.091, H7 1.091, O9 1.418
C12: C2 1.532, H8 1.089, H19 1.089, C21 1.464
C13: C2 1.503, C3 1.337, O9 1.348
C15: H1 1.090, C3 1.505, H14 1.093, C20 1.542
N16: C21 1.157
C20: C2 1.535, C15 1.542, H17 1.088, H18 1.091
C21: C12 1.464, N16 1.157

Double bond: C3=C13
Triple bond: N16#C21

SMILES: COC1=CCC[C@H]1CC#N

Atoms in the order of the SMILES: C11, O9, C13, C3, C15, C20, C2, C12, C21, N16

---

15
C7H7Cl
Cl 3.029 -0.685 2.530
C -0.157 0.385 -1.548
C -1.954 -0.314 1.419
H 1.209 0.728 -3.115
C -0.690 -0.223 0.966
C -0.419 0.109 -0.401
H -0.317 -0.005 -3.610
C 0.135 0.721 -2.937
H -2.794 -0.138 0.765
H 0.211 -0.714 2.889
H 2.002 -0.148 0.452
C 1.712 -0.392 1.462
C 0.441 -0.464 1.862
H -0.257 1.706 -3.184
H -2.149 -0.566 2.452

Bonds of each atom but hydrogen, with their lengths:
Cl1: C12 1.721
C2: C6 1.208, C8 1.459
C3: C5 1.346, H9 1.079, H15 1.081
C5: C3 1.346, C6 1.433, C13 1.463
C6: C2 1.208, C5 1.433
C8: C2 1.459, H4 1.089, H7 1.088, H14 1.089
C12: Cl1 1.721, H11 1.079, C13 1.334
C13: C5 1.463, H10 1.082, C12 1.334

Double bonds: C3=C5, C12=C13
Triple bond: C2#C6

C13=C12 E: C5 and Cl1 on opposite sides

SMILES: C=C(C#CC)/C=C/Cl

Atoms in the order of the SMILES: C3, C5, C6, C2, C8, C13, C12, Cl1